## Geometry and vibrations of C=C[C@@H]([SiH3])C[C@@H](C=C)[C@@H]1CO1, C9H16OSi (calculated, gas phase, Å, at the energy minimum)

27
C=C[C@@H]([SiH3])C[C@@H](C=C)[C@@H]1CO1
C -3.074 0.192 -0.373
C -1.938 0.884 -0.472
C -0.720 0.437 -1.220
Si -0.539 1.459 -2.790
C 0.547 0.554 -0.358
C 0.542 -0.361 0.864
C 0.657 -1.831 0.562
C 1.041 -2.375 -0.593
C 1.664 0.027 1.795
C 1.506 0.002 3.246
O 1.479 1.239 2.526
H -3.176 -0.784 -0.828
H -3.926 0.587 0.161
H -1.870 1.858 0.004
H -0.861 -0.603 -1.528
H 0.692 1.057 -3.506
H -1.703 1.264 -3.676
H -0.433 2.890 -2.435
H 1.440 0.358 -0.960
H 0.637 1.583 0.001
H -0.391 -0.196 1.411
H 0.437 -2.490 1.395
H 1.276 -1.778 -1.463
H 1.125 -3.447 -0.697
H 2.665 -0.093 1.389
H 0.553 -0.300 3.663
H 2.370 -0.136 3.882

Harmonic vibrations (cm^-1): 30, 59, 68, 87, 101, 111, 144, 190, 208, 242, 265, 327, 335, 377, 446, 497, 574, 596, 621, 645, 670, 804, 846, 857, 880, 907, 925, 940, 943, 962, 963, 965, 995, 1021, 1026, 1029, 1062, 1101, 1108, 1139, 1161, 1176, 1182, 1198, 1249, 1267, 1286, 1310, 1325, 1330, 1371, 1395, 1446, 1454, 1459, 1500, 1532, 1680, 1689, 2234, 2243, 2257, 3021, 3030, 3040, 3067, 3110, 3119, 3127, 3143, 3143, 3154, 3205, 3235, 3238
Zero-point energy: 140.7 kcal/mol
Entropy at 298.15 K (vibrations below 60 cm^-1 counted as 60): 486.4 J/(mol K)
Rotational constants (GHz): 1.239, 0.526, 0.501